Bond dissociation enthalpies, computed (gas phase, 298.15 K, from a machine-learned potential, ±0.5 kcal/mol)

C#Cn1nnc(S)n1

bond,radicals formed,bond dissociation enthalpy (kcal/mol)
C-N,[C]#C + SC1=N[N]N=N1,110.9
C-S,C#Cn1n[c]nn1 + [SH],96.0
C-H,[C]#Cn1nnc(S)n1 + [H],130.5
S-H,C#Cn1nnc([S])n1 + [H],85.2

C=CC(F)CC(F)C=C

bond,radicals formed,bond dissociation enthalpy (kcal/mol)
C-C,[CH]=C + C=CC(F)C[CH]F,101.9
C-F,C=C[CH]CC(F)C=C + [F],100.5
C-C,C=C[CH]F + [CH2]C(F)C=C,77.9
C-H,[CH]=CC(F)CC(F)C=C + [H],111.7
C-H,C=[C]C(F)CC(F)C=C + [H],109.8
C-H,C=C[C](F)CC(F)C=C + [H],84.3
C-H,C=CC(F)[CH]C(F)C=C + [H],102.6